# Effects of one substituent (calculated, gas phase, 298.15 K, machine-learned potential, ±0.5 kcal/mol)

## Bond dissociation enthalpy

substituent: molecule | product | bond dissociation enthalpy (kcal/mol)
- tert-butyl: CC(C)(C)CNC(=O)OCC#N | CC(C)(C)CNC([O])=O + [CH2]C#N | 77.0
- vinyl: C=CCNC(=O)OCC#N | C=CCNC([O])=O + [CH2]C#N | 77.0
- methyl: CCNC(=O)OCC#N | CCNC([O])=O + [CH2]C#N | 77.1
- carbamoyl: N#CCOC(=O)NCC(N)=O | [CH2]C#N + NC(=O)CNC([O])=O | 77.1
- hydroxymethyl: N#CCOC(=O)NCCO | [CH2]C#N + [O]C(=O)NCCO | 77.2
- methoxy: COCNC(=O)OCC#N | COCNC([O])=O + [CH2]C#N | 77.2
- methoxycarbonyl: COC(=O)CNC(=O)OCC#N | COC(=O)CNC([O])=O + [CH2]C#N | 77.4
- methylthio: CSCNC(=O)OCC#N | CSCNC([O])=O + [CH2]C#N | 77.6
- chloro: N#CCOC(=O)NCCl | [CH2]C#N + [O]C(=O)NCCl | 77.8
- trifluoromethyl: N#CCOC(=O)NCC(F)(F)F | [CH2]C#N + [O]C(=O)NCC(F)(F)F | 77.8
- benzyl: N#CCOC(=O)NCCc1ccccc1 | [CH2]C#N + [O]C(=O)NCCc1ccccc1 | 77.8
- methylsulfonyl: CS(=O)(=O)CNC(=O)OCC#N | CS(=O)(=O)CNC([O])=O + [CH2]C#N | 78.5

substituent: molecule | product | bond dissociation enthalpy (kcal/mol)
- methyl: CN1CCC(Cl)C1 | CN1C[CH]C(Cl)C1 + [H] | 97.3
- ethynyl: C#CN1CCC(Cl)C1 | C#CN1C[CH]C(Cl)C1 + [H] | 97.6
- amino: NN1CCC(Cl)C1 | NN1C[CH]C(Cl)C1 + [H] | 97.7
- cyclopropyl: ClC1CCN(C2CC2)C1 | ClC1[CH]CN(C2CC2)C1 + [H] | 97.7
- acetoxy: CC(=O)ON1CCC(Cl)C1 | CC(=O)ON1C[CH]C(Cl)C1 + [H] | 97.8
- phenyl: ClC1CCN(c2ccccc2)C1 | ClC1[CH]CN(c2ccccc2)C1 + [H] | 97.8
- carboxy: O=C(O)N1CCC(Cl)C1 | O=C(O)N1C[CH]C(Cl)C1 + [H] | 98.4
- methoxycarbonyl: COC(=O)N1CCC(Cl)C1 | COC(=O)N1C[CH]C(Cl)C1 + [H] | 98.4
- carbamoyl: NC(=O)N1CCC(Cl)C1 | NC(=O)N1C[CH]C(Cl)C1 + [H] | 98.5
- methylthio: CSN1CCC(Cl)C1 | CSN1C[CH]C(Cl)C1 + [H] | 98.6
- methylsulfonyl: CS(=O)(=O)N1CCC(Cl)C1 | CS(=O)(=O)N1C[CH]C(Cl)C1 + [H] | 98.8
- acetamido: CC(=O)NN1CCC(Cl)C1 | CC(=O)NN1C[CH]C(Cl)C1 + [H] | 99.1

## Hydrogenation of the C=O bond with [H][H]

substituent: molecule | product | reaction enthalpy (kcal/mol)
- bromo: O=CCC(Br)CCCl | OCCC(Br)CCCl | -18.5
- isopropenyl: C=C(C)C(CC=O)CCCl | C=C(C)C(CCO)CCCl | -16.5
- H: O=CCCCCCl | OCCCCCCl | -16.1
- tert-butyl: CC(C)(C)C(CC=O)CCCl | CC(C)(C)C(CCO)CCCl | -15.7
- propargyl: C#CCC(CC=O)CCCl | C#CCC(CCO)CCCl | -15.6
- ethyl: CCC(CC=O)CCCl | CCC(CCO)CCCl | -15.6
- fluoromethyl: O=CCC(CF)CCCl | OCCC(CF)CCCl | -15.0